Computed bond strengths (isolated molecules, 298.15 K, some bonds left out, machine-learned potential, ±0.6 kcal/mol):

Cc1cc2cccc(C(N)=O)c2[nH]1:

bond: radicals formed | bond dissociation enthalpy (kcal/mol)
C-H: [CH2]c1cc2cccc(C(N)=O)c2[nH]1 + hydrogen atom ([H]) | 87.3
N-H: CC1=Cc2cccc(C(N)=O)c2[N]1 + hydrogen atom ([H]) | 91.6
C-N: Cc1cc2cccc([C]=O)c2[nH]1 + amino radical ([NH2]) | 99.2
C-C: Cc1cc2ccc[c]c2[nH]1 + N[C]=O | 107.0
N-H: Cc1cc2cccc(C([NH])=O)c2[nH]1 + hydrogen atom ([H]) | 110.8
C-H: Cc1cc2cc[c]c(C(N)=O)c2[nH]1 + hydrogen atom ([H]) | 111.2
C-C: methyl radical ([CH3]) + NC(=O)c1cccc2c[c][nH]c12 | 111.6
C-H: Cc1cc2[c]ccc(C(N)=O)c2[nH]1 + hydrogen atom ([H]) | 112.9
C-H: Cc1cc2c[c]cc(C(N)=O)c2[nH]1 + hydrogen atom ([H]) | 113.2
C-H: Cc1[c]c2cccc(C(N)=O)c2[nH]1 + hydrogen atom ([H]) | 120.0

Cc1cc2cccc(C3CC3)c2[nH]1:

C-H: [CH2]c1cc2cccc(C3CC3)c2[nH]1 + hydrogen atom ([H]) | 86.8
C-H: Cc1cc2cccc([C]3CC3)c2[nH]1 + hydrogen atom ([H]) | 96.3
C-H: Cc1cc2cccc(C3[CH]C3)c2[nH]1 + hydrogen atom ([H]) | 108.5
C-C: methyl radical ([CH3]) + [c]1cc2cccc(C3CC3)c2[nH]1 | 111.2
C-H: Cc1cc2c[c]cc(C3CC3)c2[nH]1 + hydrogen atom ([H]) | 112.8
C-H: Cc1cc2[c]ccc(C3CC3)c2[nH]1 + hydrogen atom ([H]) | 113.1
C-H: Cc1cc2cc[c]c(C3CC3)c2[nH]1 + hydrogen atom ([H]) | 113.2
C-C: Cc1cc2ccc[c]c2[nH]1 + [CH]1CC1 | 113.8
C-H: Cc1[c]c2cccc(C3CC3)c2[nH]1 + hydrogen atom ([H]) | 119.7

Cc1cc2cccc(F)c2[nH]1:

C-H: [CH2]c1cc2cccc(F)c2[nH]1 + hydrogen atom ([H]) | 87.4
C-C: methyl radical ([CH3]) + Fc1cccc2c[c][nH]c12 | 111.8
C-H: Cc1cc2c[c]cc(F)c2[nH]1 + hydrogen atom ([H]) | 113.2
C-H: Cc1cc2[c]ccc(F)c2[nH]1 + hydrogen atom ([H]) | 113.9
C-H: Cc1cc2cc[c]c(F)c2[nH]1 + hydrogen atom ([H]) | 115.4
C-H: Cc1[c]c2cccc(F)c2[nH]1 + hydrogen atom ([H]) | 120.0
C-F: Cc1cc2ccc[c]c2[nH]1 + fluorine atom ([F]) | 126.2

Cc1cc2cccc(N(C)C)c2[nH]1:

C-N: C[N]c1cccc2cc(C)[nH]c12 + methyl radical ([CH3]) | 64.6
C-H: [CH2]c1cc2cccc(N(C)C)c2[nH]1 + hydrogen atom ([H]) | 86.9
N-H: CC1=Cc2cccc(N(C)C)c2[N]1 + hydrogen atom ([H]) | 88.3
C-H: [CH2]N(C)c1cccc2cc(C)[nH]c12 + hydrogen atom ([H]) | 91.6
C-N: Cc1cc2ccc[c]c2[nH]1 + C[N]C | 95.1
C-C: methyl radical ([CH3]) + CN(C)c1cccc2c[c][nH]c12 | 111.1
C-H: Cc1cc2c[c]cc(N(C)C)c2[nH]1 + hydrogen atom ([H]) | 112.5
C-H: Cc1cc2cc[c]c(N(C)C)c2[nH]1 + hydrogen atom ([H]) | 112.7
C-H: Cc1cc2[c]ccc(N(C)C)c2[nH]1 + hydrogen atom ([H]) | 113.5
C-H: Cc1[c]c2cccc(N(C)C)c2[nH]1 + hydrogen atom ([H]) | 119.7

Cc1cc2cccc(N)c2[nH]1:

N-H: Cc1cc2cccc([NH])c2[nH]1 + hydrogen atom ([H]) | 84.0
N-H: CC1=Cc2cccc(N)c2[N]1 + hydrogen atom ([H]) | 85.9
C-H: [CH2]c1cc2cccc(N)c2[nH]1 + hydrogen atom ([H]) | 86.9
C-N: Cc1cc2ccc[c]c2[nH]1 + amino radical ([NH2]) | 103.5
C-C: methyl radical ([CH3]) + Nc1cccc2c[c][nH]c12 | 111.1
C-H: Cc1cc2c[c]cc(N)c2[nH]1 + hydrogen atom ([H]) | 112.8
C-H: Cc1cc2cc[c]c(N)c2[nH]1 + hydrogen atom ([H]) | 113.5
C-H: Cc1cc2[c]ccc(N)c2[nH]1 + hydrogen atom ([H]) | 113.7
C-H: Cc1[c]c2cccc(N)c2[nH]1 + hydrogen atom ([H]) | 119.6

Cc1cc2cccc(S(C)(=O)=O)c2[nH]1:

C-S: Cc1cc2cccc([S](=O)=O)c2[nH]1 + methyl radical ([CH3]) | 72.0
C-H: [CH2]c1cc2cccc(S(C)(=O)=O)c2[nH]1 + hydrogen atom ([H]) | 87.4
C-S: Cc1cc2ccc[c]c2[nH]1 + C[S](=O)=O | 88.4
N-H: CC1=Cc2cccc(S(C)(=O)=O)c2[N]1 + hydrogen atom ([H]) | 97.0
C-H: [CH2]S(=O)(=O)c1cccc2cc(C)[nH]c12 + hydrogen atom ([H]) | 104.0
C-C: methyl radical ([CH3]) + CS(=O)(=O)c1cccc2c[c][nH]c12 | 112.1
C-H: Cc1cc2[c]ccc(S(C)(=O)=O)c2[nH]1 + hydrogen atom ([H]) | 113.1
C-H: Cc1cc2c[c]cc(S(C)(=O)=O)c2[nH]1 + hydrogen atom ([H]) | 113.5
C-H: Cc1cc2cc[c]c(S(C)(=O)=O)c2[nH]1 + hydrogen atom ([H]) | 114.7
C-H: Cc1[c]c2cccc(S(C)(=O)=O)c2[nH]1 + hydrogen atom ([H]) | 120.1

Cc1cc2ccccc2[nH]1:

C-H: [CH2]c1cc2ccccc2[nH]1 + hydrogen atom ([H]) | 86.8
C-C: methyl radical ([CH3]) + [c]1cc2ccccc2[nH]1 | 111.3
C-H: Cc1cc2cc[c]cc2[nH]1 + hydrogen atom ([H]) | 112.9
C-H: Cc1cc2[c]cccc2[nH]1 + hydrogen atom ([H]) | 112.9
C-H: Cc1cc2c[c]ccc2[nH]1 + hydrogen atom ([H]) | 113.0
C-H: Cc1cc2ccc[c]c2[nH]1 + hydrogen atom ([H]) | 113.3
C-H: Cc1[c]c2ccccc2[nH]1 + hydrogen atom ([H]) | 119.8